## Reaction energies (computed, isolated molecules, 298.15 K, ±3 kJ/mol)

reaction: type; reaction enthalpy (kJ/mol)
FC(F)(F)NC(=S)NC1CC1 + [H][H] (hydrogen) -> CCCNC(=S)NC(F)(F)F: opening of the three-membered ring with hydrogen; -157.0
CC(N)C(=O)NCS + ClCl (chlorine) -> CC(N)(Cl)C(=O)NCS + Cl (hydrogen chloride): chlorination of a saturated carbon; -132.2
COCC(=N)N(C)C + ClCl (chlorine) -> COCC(=N)N(C)CCl + Cl (hydrogen chloride): chlorination of a saturated carbon; -138.7
O=P(O)(O)CF + ClCl (chlorine) -> O=P(O)(O)C(F)Cl + Cl (hydrogen chloride): chlorination of a saturated carbon; -111.4
CC(CCc1ccccc1)OC(=O)CCCO + C (methane) -> CC(CCc1ccccc1)OC=O + CCCCO (1-butanol): exchange of groups with methane; 52.6
CS(=O)(=O)C(O)C(=O)OCC#N + ClCl (chlorine) -> N#CCOC(=O)C(O)S(=O)(=O)CCl + Cl (hydrogen chloride): chlorination of a saturated carbon; -90.7